Computed bond strengths (isolated molecules, 298.15 K, machine-learned potential, ±0.02 eV)

CSN1CCC(OC(C)=O)CC1:

| bond | radicals formed | bond dissociation enthalpy (eV) |
| --- | --- | --- |
| C-H | CSN1C[CH]C(OC(C)=O)CC1 + hydrogen atom, [H] | 4.424 |
| C-O | CSN1CCC([O])CC1 + acetyl radical, C[C]=O | 4.379 |
| C-H | CSN1CC[C](OC(C)=O)CC1 + hydrogen atom, [H] | 4.322 |
| C-H | [CH2]C(=O)OC1CCN(SC)CC1 + hydrogen atom, [H] | 4.270 |
| C-H | [CH2]SN1CCC(OC(C)=O)CC1 + hydrogen atom, [H] | 4.117 |
| C-H | CSN1[CH]CC(OC(C)=O)CC1 + hydrogen atom, [H] | 4.082 |
| C-C | CSN1CCC(O[C]=O)CC1 + methyl radical, [CH3] | 4.077 |
| C-O | CSN1CC[CH]CC1 + CC([O])=O | 3.936 |
| N-S | C[S] + CC(=O)OC1CC[N]CC1 | 2.707 |
| C-S | methyl radical, [CH3] + CC(=O)OC1CCN([S])CC1 | 2.525 |

CSN1CCC(S(C)(=O)=O)CC1:

| bond | radicals formed | bond dissociation enthalpy (eV) |
| --- | --- | --- |
| C-H | [CH2]S(=O)(=O)C1CCN(SC)CC1 + hydrogen atom, [H] | 4.485 |
| C-H | CSN1C[CH]C(S(C)(=O)=O)CC1 + hydrogen atom, [H] | 4.303 |
| C-H | CSN1CC[C](S(C)(=O)=O)CC1 + hydrogen atom, [H] | 4.179 |
| C-H | [CH2]SN1CCC(S(C)(=O)=O)CC1 + hydrogen atom, [H] | 4.047 |
| C-H | CSN1[CH]CC(S(C)(=O)=O)CC1 + hydrogen atom, [H] | 4.043 |
| C-S | CSN1CC[CH]CC1 + C[S](=O)=O | 3.076 |
| C-S | CSN1CCC([S](=O)=O)CC1 + methyl radical, [CH3] | 3.041 |
| N-S | C[S] + CS(=O)(=O)C1CC[N]CC1 | 2.682 |
| C-S | methyl radical, [CH3] + CS(=O)(=O)C1CCN([S])CC1 | 2.491 |